Computed electron affinities of radicals (isolated molecules, 298.15 K, machine-learned potential, ±0.6 kcal/mol)

radical: anion | electron affinity (kcal/mol)
[O]B(O)C(Br)CCc1ccncc1: [O-]B(O)C(Br)CCc1ccncc1 | 86.5